## Electron affinities of radicals, computed (gas phase, 298.15 K, machine-learned potential, ±0.5 kcal/mol)

radical: anion; electron affinity (kcal/mol)
- [S]C1CCOC1: [S-]C1CCOC1; 53.9
- N#C[CH]SSCCCO: N#C[CH-]SSCCCO; 62.6
- N#CCSSCCC[O]: N#CCSSCCC[O-]; 65.9
- CCC1[CH]C(=O)N(C(=O)OC)C1: CCC1[CH-]C(=O)N(C(=O)OC)C1; 48.0
- [CH2]C(=O)NN1CCN(S(C)(=O)=O)CC1: [CH2-]C(=O)NN1CCN(S(C)(=O)=O)CC1; 48.0
- CC(=O)[N]N1CCN(S(C)(=O)=O)CC1: CC(=O)[N-]N1CCN(S(C)(=O)=O)CC1; 54.2
- [CH2]S(=O)(=O)N1CCN(NC(C)=O)CC1: [CH2-]S(=O)(=O)N1CCN(NC(C)=O)CC1; 59.0
- COC(=O)[CH]CCO: COC(=O)[CH-]CCO; 46.0
- COC(=O)CCC[O]: COC(=O)CCC[O-]; 46.8
- COP([O])(=O)OCOC(C)=O: COP(=O)([O-])OCOC(C)=O; 104.7
- [CH2]C(=O)OCOP(=O)(O)OC: [CH2-]C(=O)OCOP(=O)(O)OC; 56.7
- CC(C)C[N]S(=O)(=O)c1cccc(CO)c1: CC(C)C[N-]S(=O)(=O)c1cccc(CO)c1; 76.5
- CC(C)CNS(=O)(=O)c1cccc(C[O])c1: CC(C)CNS(=O)(=O)c1cccc(C[O-])c1; 60.6
- [CH2]C(=O)OCC(C)CCl: [CH2-]C(=O)OCC(C)CCl; 47.1
- C=CC[N]C(=O)c1cccc(C(C)=O)c1: C=CC[N-]C(=O)c1cccc(C(C)=O)c1; 75.1
- [CH2]C(=O)c1cccc(C(=O)NCC=C)c1: C=CCNC(=O)c1cccc(C([CH2-])=O)c1; 54.3
- N#CC(N)([CH]C(=O)O)C(N)=O: N#CC(N)([CH-]C(=O)O)C(N)=O; 68.0
- N#CC(N)(CC([O])=O)C(N)=O: N#CC(N)(CC(=O)[O-])C(N)=O; 103.0
- N#CC(N)(CC(=O)O)C([NH])=O: N#CC(N)(CC(=O)O)C([NH-])=O; 98.7